## Bond strengths (computed, gas phase, 298.15 K, ±0.02 eV)

### Oc1ccc(Br)nn1

bond: radicals formed | bond dissociation enthalpy (eV)
C-O: hydroxyl radical, [OH] + Brc1cc[c]nn1 | 5.029
C-H: Oc1[c]cc(Br)nn1 + hydrogen atom, [H] | 4.915
C-H: Oc1c[c]c(Br)nn1 + hydrogen atom, [H] | 4.908
O-H: [O]c1ccc(Br)nn1 + hydrogen atom, [H] | 4.302
C-Br: Oc1cc[c]nn1 + bromine atom, [Br] | 3.381

### CC(Cl)CCO

O-H: CC(Cl)CC[O] + hydrogen atom, [H] | 4.557
C-H: [CH2]C(Cl)CCO + hydrogen atom, [H] | 4.408
C-H: CC(Cl)[CH]CO + hydrogen atom, [H] | 4.290
C-H: C[C](Cl)CCO + hydrogen atom, [H] | 4.185
C-H: CC(Cl)C[CH]O + hydrogen atom, [H] | 4.132
C-O: [CH2]CC(C)Cl + hydroxyl radical, [OH] | 4.117
C-C: methyl radical, [CH3] + OCC[CH]Cl | 3.882
C-C: C[CH]Cl + [CH2]CO | 3.860
C-C: [CH2]C(C)Cl + [CH2]O | 3.778
C-Cl: C[CH]CCO + chlorine atom, [Cl] | 3.732

### COCC(=O)C1CO1

C-H: COCC(=O)C1[CH]O1 + hydrogen atom, [H] | 4.522
C-H: [CH2]OCC(=O)C1CO1 + hydrogen atom, [H] | 4.208
C-H: COCC(=O)[C]1CO1 + hydrogen atom, [H] | 4.200
C-C: COC[C]=O + [CH]1CO1 | 3.791
C-O: methyl radical, [CH3] + [O]CC(=O)C1CO1 | 3.618
C-H: CO[CH]C(=O)C1CO1 + hydrogen atom, [H] | 3.584
C-C: [CH2]OC + O=[C]C1CO1 | 3.456
C-O: methoxy radical, C[O] + [CH2]C(=O)C1CO1 | 3.304

### CC(C)CC=NO

C-H: CC(C)C[C]=NO + hydrogen atom, [H] | 4.506
C-H: [CH2]C(C)CC=NO + hydrogen atom, [H] | 4.420
C-C: [CH2]C(C)C + [CH]=NO | 4.224
C-H: C[C](C)CC=NO + hydrogen atom, [H] | 4.219
C-C: methyl radical, [CH3] + C[CH]CC=NO | 3.873
C-H: CC(C)[CH]C=NO + hydrogen atom, [H] | 3.712
O-H: CC(C)CC=N[O] + hydrogen atom, [H] | 3.648
C-C: isopropyl radical, C[CH]C + [CH2]C=NO | 3.199
N-O: CC(C)CC=[N] + hydroxyl radical, [OH] | 2.668

### CC(=O)CCC1CC1

C-H: CC(=O)CCC1[CH]C1 + hydrogen atom, [H] | 4.717
C-H: CC(=O)CC[C]1CC1 + hydrogen atom, [H] | 4.601
C-C: [CH2]CC(C)=O + [CH]1CC1 | 4.274
C-H: CC(=O)C[CH]C1CC1 + hydrogen atom, [H] | 4.210
C-H: [CH2]C(=O)CCC1CC1 + hydrogen atom, [H] | 4.186
C-H: CC(=O)[CH]CC1CC1 + hydrogen atom, [H] | 4.003
C-C: methyl radical, [CH3] + O=[C]CCC1CC1 | 3.661
C-C: acetyl radical, C[C]=O + [CH2]CC1CC1 | 3.641
C-C: [CH2]C(C)=O + [CH2]C1CC1 | 3.532

### COCCC(=O)SC

C-H: [CH2]OCCC(=O)SC + hydrogen atom, [H] | 4.185
C-H: [CH2]SC(=O)CCOC + hydrogen atom, [H] | 4.145
C-H: CO[CH]CC(=O)SC + hydrogen atom, [H] | 4.142
C-H: COC[CH]C(=O)SC + hydrogen atom, [H] | 4.067
C-O: methoxy radical, C[O] + [CH2]CC(=O)SC | 3.730
C-O: methyl radical, [CH3] + CSC(=O)CC[O] | 3.662
C-C: [CH2]COC + CS[C]=O | 3.626
C-C: [CH2]OC + [CH2]C(=O)SC | 3.547
C-S: COCCC(=O)[S] + methyl radical, [CH3] | 3.373
C-S: COCC[C]=O + C[S] | 3.276

### O=C1C=C(O)C(=O)O1

C-O: O=C1[C]=CC(=O)O1 + hydroxyl radical, [OH] | 5.279
C-H: O=C1[C]=C(O)C(=O)O1 + hydrogen atom, [H] | 5.255
O-H: [O]C1=CC(=O)OC1=O + hydrogen atom, [H] | 4.189

### C1CNOC1

C-H: [CH]1CNOC1 + hydrogen atom, [H] | 4.308
C-H: [CH]1CCNO1 + hydrogen atom, [H] | 4.074
C-H: [CH]1CCON1 + hydrogen atom, [H] | 4.063
N-H: C1C[N]OC1 + hydrogen atom, [H] | 3.346